# Bonds broken and formed, computed (gas phase, 298.15 K, bond dissociation enthalpies in kJ/mol, machine-learned potential, ±3 kJ/mol)

COC(=O)COCOCCC(=O)O + O (water) -> COC(=O)CO + O=C(O)CCOCO: ΔH 6.2 kJ/mol
  broken: C-O in COC(=O)COCOCCC(=O)O 328.7, O-H in O (water) 496.4
  formed: C-O in COC(=O)CO 380.3, O-H in O=C(O)CCOCO 438.6

COC(=O)COCOCCc1ccccc1 + Br (hydrogen bromide) -> BrCCc1ccccc1 + COC(=O)COCO: ΔH -13.1 kJ/mol
  broken: C-O in COC(=O)COCOCCc1ccccc1 362.9, Br-H in Br (hydrogen bromide) 364.7
  formed: C-Br in BrCCc1ccccc1 300.5, O-H in COC(=O)COCO 440.2